Conformers (calculated, gas phase, atoms numbered as in the SMILES, hydrogens last, from a machine-learned potential, ±0.1 kcal/mol)

O=S(=O)(N[C@@H]1CN[C@@](F)(Br)c2nnncc21)c1ccsn1:

conformer	shape	energy above the lowest (kcal/mol)
1	O1-S2-N4-C5 153°; S2-N4-C5-C6 -90°; O1-S2-C17-C18 -19°	0.00
2	O1-S2-N4-C5 179°; S2-N4-C5-C6 -127°; O1-S2-C17-C18 89°	2.63
3	O1-S2-N4-C5 44°; S2-N4-C5-C6 -96°; O1-S2-C17-C18 39°	2.74

O=S(=O)(N[C@@H]1CN[C@](F)(Br)c2nnncc21)c1ccsn1:

conformer	shape	energy above the lowest (kcal/mol)
1	O1-S2-N4-C5 152°; S2-N4-C5-C6 -92°; O1-S2-C17-C18 -27°	0.00
2	O1-S2-N4-C5 -47°; S2-N4-C5-C6 -127°; O1-S2-C17-C18 -49°	0.00
3	O1-S2-N4-C5 -40°; S2-N4-C5-C6 -128°; O1-S2-C17-C18 -75°	0.12
4	O1-S2-N4-C5 157°; S2-N4-C5-C6 -89°; O1-S2-C17-C18 -54°	0.16
5	O1-S2-N4-C5 -40°; S2-N4-C5-C6 -122°; O1-S2-C17-C18 -49°	0.95

COCC(=O)CO:

conformer	shape	energy above the lowest (kcal/mol)
1	C1-O2-C3-C4 179°; O2-C3-C4-O5 179°; C3-C4-C6-O7 180°; C4-C6-O7-H15 0°; hydrogen bond O7-H···O5 2.03 Å	0.00
2	C1-O2-C3-C4 -82°; O2-C3-C4-O5 158°; C3-C4-C6-O7 -177°; C4-C6-O7-H15 2°; hydrogen bond O7-H···O5 2.03 Å	0.84
3	C1-O2-C3-C4 75°; O2-C3-C4-O5 -3°; C3-C4-C6-O7 180°; C4-C6-O7-H15 1°; hydrogen bond O7-H···O5 2.03 Å	1.73
4	C1-O2-C3-C4 -180°; O2-C3-C4-O5 1°; C3-C4-C6-O7 -180°; C4-C6-O7-H15 0°; hydrogen bond O7-H···O5 2.02 Å	2.98

NC(=O)[C@@H]1C[C@@](CO)(CSc2c[nH]cn2)c2[nH]nnc2N1:

conformer	shape	energy above the lowest (kcal/mol)
1	H22-N1-C2-O3 4°; N1-C2-C4-C5 102°; C5-C6-C7-O8 -175°; C6-C7-O8-H29 -90°; C5-C6-C9-S10 -62°; hydrogen bond O8-H···N15 1.86 Å	0.00
2	H22-N1-C2-O3 170°; N1-C2-C4-C5 -82°; C5-C6-C7-O8 -175°; C6-C7-O8-H29 -90°; C5-C6-C9-S10 -60°; hydrogen bond O8-H···N15 1.88 Å; hydrogen bond N17-H···O8 2.30 Å	2.72
3	H22-N1-C2-O3 4°; N1-C2-C4-C5 106°; C5-C6-C7-O8 -175°; C6-C7-O8-H29 -177°; C5-C6-C9-S10 70°	5.16
4	H22-N1-C2-O3 176°; N1-C2-C4-C5 102°; C5-C6-C7-O8 -177°; C6-C7-O8-H29 180°; C5-C6-C9-S10 63°	6.09

CC(=O)/N=C/C(=O)O:

conformer	shape	energy above the lowest (kcal/mol)
1	C1-C2-N4-C5 -132°; N4-C5-C6-O7 -179°; C5-C6-O8-H13 0°; hydrogen bond O8-H···N4 2.07 Å	0.00
2	C1-C2-N4-C5 -126°; N4-C5-C6-O7 -178°; C5-C6-O8-H13 180°	1.53
3	C1-C2-N4-C5 126°; N4-C5-C6-O7 4°; C5-C6-O8-H13 180°	2.39

C=COc1ccc([Si](C)(C)C)cc1OC(F)(F)F:

conformer	shape	energy above the lowest (kcal/mol)
1	C1-C2-O3-C4 151°; C2-O3-C4-C5 -30°; C6-C7-Si8-C9 -169°; C12-C13-O14-C15 87°; C13-O14-C15-F16 55°	0.00
2	C1-C2-O3-C4 -10°; C2-O3-C4-C5 -64°; C6-C7-Si8-C9 -67°; C12-C13-O14-C15 86°; C13-O14-C15-F16 177°	0.57
3	C1-C2-O3-C4 167°; C2-O3-C4-C5 132°; C6-C7-Si8-C9 -3°; C12-C13-O14-C15 87°; C13-O14-C15-F16 175°	0.65
4	C1-C2-O3-C4 -150°; C2-O3-C4-C5 27°; C6-C7-Si8-C9 6°; C12-C13-O14-C15 -7°; C13-O14-C15-F16 -177°	1.06
5	C1-C2-O3-C4 152°; C2-O3-C4-C5 -29°; C6-C7-Si8-C9 101°; C12-C13-O14-C15 111°; C13-O14-C15-F16 1°	1.77